Reaction enthalpies from bond strengths (computed, gas phase, 298.15 K, bond dissociation enthalpies in kcal/mol, from a machine-learned potential, ±0.6 kcal/mol)

NCCC(O)(O)OC(F)(F)F + water (O) -> OCCC(O)(O)OC(F)(F)F + ammonia (N); broken C-N in NCCC(O)(O)OC(F)(F)F 91.2, O-H in water (O) 118.6; formed C-O in OCCC(O)(O)OC(F)(F)F 97.4, N-H in ammonia (N) 107.2; ΔH 209.8 - 204.6 = 5.2 kcal/mol

Nc1ccc(CC(O)(O)CC(=O)O)cc1 + methane (C) -> CC(=O)CC(O)(O)Cc1ccc(N)cc1 + water (O); broken C-O in Nc1ccc(CC(O)(O)CC(=O)O)cc1 110.5, C-H in methane (C) 104.7; formed C-C in CC(=O)CC(O)(O)Cc1ccc(N)cc1 86.0, O-H in water (O) 118.6; ΔH 215.2 - 204.6 = 10.6 kcal/mol